**Conformers (calculated, gas phase, atoms numbered as in the SMILES, hydrogens last, machine-learned potential, ±0.4 kJ/mol)**

**O=C1NC(=O)[C@@H](CO)[C@@H]1[C@@H]1CO1**

conformer  shape                                                                                      relative energy (kJ/mol)
1          C4-C6-C7-O8 -66°; C6-C7-O8-H17 52°; C6-C9-C10-C11 31°; hydrogen bond O8-H···O5 2.11 Å      0.00
2          C4-C6-C7-O8 -65°; C6-C7-O8-H17 53°; C6-C9-C10-C11 147°; hydrogen bond O8-H···O5 2.13 Å     3.63
3          C4-C6-C7-O8 -169°; C6-C7-O8-H17 -52°; C6-C9-C10-C11 143°; hydrogen bond O8-H···O12 2.03 Å  4.02
4          C4-C6-C7-O8 -178°; C6-C7-O8-H17 178°; C6-C9-C10-C11 36°                                    4.37
5          C4-C6-C7-O8 64°; C6-C7-O8-H17 -167°; C6-C9-C10-C11 145°                                    5.86

**O=C1NC(=O)[C@@H](CO)[C@@H]1[C@H]1CO1**

conformer  shape                                                                                    relative energy (kJ/mol)
1          C4-C6-C7-O8 58°; C6-C7-O8-H17 -80°; C6-C9-C10-C11 -138°                                  0.00
2          C4-C6-C7-O8 -65°; C6-C7-O8-H17 50°; C6-C9-C10-C11 -141°; hydrogen bond O8-H···O5 2.10 Å  0.32
3          C4-C6-C7-O8 57°; C6-C7-O8-H17 -82°; C6-C9-C10-C11 -39°                                   2.18
4          C4-C6-C7-O8 -65°; C6-C7-O8-H17 52°; C6-C9-C10-C11 -35°; hydrogen bond O8-H···O5 2.12 Å   2.98

**O=C1NC(=O)[C@@H](CO)[C@H]1[C@@H]1CO1**

conformer  shape                                                                                   relative energy (kJ/mol)
1          C4-C6-C7-O8 54°; C6-C7-O8-H17 80°; C6-C9-C10-C11 144°; hydrogen bond O8-H···O12 1.92 Å  0.00
2          C4-C6-C7-O8 -66°; C6-C7-O8-H17 56°; C6-C9-C10-C11 142°; hydrogen bond O8-H···O5 2.09 Å  2.08
3          C4-C6-C7-O8 -172°; C6-C7-O8-H17 176°; C6-C9-C10-C11 142°                                5.13
4          C4-C6-C7-O8 54°; C6-C7-O8-H17 -70°; C6-C9-C10-C11 154°                                  9.68
5          C4-C6-C7-O8 -66°; C6-C7-O8-H17 55°; C6-C9-C10-C11 -92°; hydrogen bond O8-H···O5 2.10 Å  13.67

**O=C1NC(=O)[C@@H](CO)[C@H]1[C@H]1CO1**

conformer  shape                                                                                       relative energy (kJ/mol)
1          C4-C6-C7-O8 -171°; C6-C7-O8-H17 -75°; C6-C9-C10-C11 -147°; hydrogen bond O8-H···O12 2.02 Å  0.00
2          C4-C6-C7-O8 57°; C6-C7-O8-H17 -168°; C6-C9-C10-C11 -141°                                    2.28
3          C4-C6-C7-O8 -66°; C6-C7-O8-H17 56°; C6-C9-C10-C11 98°; hydrogen bond O8-H···O5 2.09 Å       14.34

**C/C(=C\[S@@](C)=O)C1CC1**

conformer  shape                                relative energy (kJ/mol)
1          C2-C3-S4-C5 120°; C1-C2-C7-C8 158°   0.00
2          C2-C3-S4-C5 120°; C1-C2-C7-C8 -160°  1.23
3          C2-C3-S4-C5 -124°; C1-C2-C7-C8 155°  5.61

**c1cncc(SC[C@@H]2C[C@@H]2OC[C@H]2CCCCCNC2)c1**

conformer  shape                                                                                             relative energy (kJ/mol)
1          C4-C5-S6-C7 86°; C5-S6-C7-C8 -67°; S6-C7-C8-C9 -174°; C9-C10-O11-C12 -170°; C10-O11-C12-C13 177°  0.00
2          C4-C5-S6-C7 109°; C5-S6-C7-C8 -58°; S6-C7-C8-C9 -73°; C9-C10-O11-C12 82°; C10-O11-C12-C13 -178°   0.81
3          C4-C5-S6-C7 -3°; C5-S6-C7-C8 -166°; S6-C7-C8-C9 166°; C9-C10-O11-C12 -166°; C10-O11-C12-C13 167°  1.75
4          C4-C5-S6-C7 -143°; C5-S6-C7-C8 62°; S6-C7-C8-C9 165°; C9-C10-O11-C12 -160°; C10-O11-C12-C13 -74°  2.46
5          C4-C5-S6-C7 -74°; C5-S6-C7-C8 -60°; S6-C7-C8-C9 -73°; C9-C10-O11-C12 -154°; C10-O11-C12-C13 -69°  3.28